## Geometry (calculated, gas phase, Å, at the energy minimum)

31
C10H17NO3
H 1.4560 0.2556 4.3856
H -0.4958 3.7910 -0.0346
C -1.6695 0.2895 -1.7452
N 0.4982 -0.8331 -1.3530
H -1.8503 2.6688 -0.3431
H -1.5614 0.4769 0.9825
H -1.3241 -1.3848 -0.4623
C 0.2891 -0.4643 1.5045
H 2.1828 -1.9634 -0.9352
C -0.0051 1.7390 0.2813
H -2.0099 -0.3537 -2.5525
H -1.1333 1.1336 -2.1798
H 1.3176 -1.8608 -2.9601
C 0.3385 -1.5338 -2.6160
H -2.5543 0.6626 -1.2309
H -0.3072 -2.4227 -2.5237
C -0.7844 -0.4647 -0.7633
C -0.5745 0.3419 0.5344
H 2.0969 -1.6362 1.5354
H 2.2315 -0.1089 0.6500
O -0.0659 1.3157 3.0939
O 1.1805 1.9307 0.1272
C 1.5826 -0.9556 0.8584
H -0.0788 -0.8783 -3.3746
C 1.2582 -1.6737 -0.4365
H -1.3477 2.9965 1.3116
C -0.9888 2.8792 0.2880
H 0.6992 -2.6031 -0.2167
H -0.2889 -1.3505 1.7959
O 1.4018 -0.2953 3.5944
C 0.5071 0.3017 2.7843
SMILES: CC(=O)[C@@H]1[C@H](C(=O)O)CCN(C)[C@@H]1C